# Geometry, calculated (gas phase, Å, at the energy minimum)

## C=C/C=C/C(=O)OCCN, C7H11NO2

Rotational constants (GHz): 3.770, 0.490, 0.471

21
C7H11NO2
C -0.2922 -0.4152 -0.4487
H -4.0951 0.6001 0.4178
C 3.5081 -0.2120 -0.5545
H 4.2083 0.7593 -2.2912
C 2.0962 -0.1066 -0.8613
O -1.1007 -0.8956 0.5154
H -1.8765 0.7132 2.3204
H 1.3354 -1.0518 0.8804
H -2.5345 1.3261 0.0334
H 5.5088 0.1804 -1.1112
H -2.6948 -0.9883 -0.8015
C -3.0297 0.5696 0.6492
C 4.4624 0.2672 -1.3621
O -0.6878 0.0683 -1.4819
N -2.8600 0.7589 2.0872
H 1.8101 0.3730 -1.7910
C -2.5139 -0.7925 0.2523
C 1.1231 -0.5660 -0.0617
H -3.1816 1.6762 2.3632
H 3.7790 -0.7023 0.3730
H -2.9647 -1.5618 0.8726

## CC(C)c1ccccc1Oc1ccncc1, C14H15NO

Rotational constants (GHz): 0.845, 0.383, 0.324

31
C14H15NO
C 2.6507 0.6225 -2.0052
C 0.3288 0.2462 -2.5323
C 0.3219 -0.4530 3.1455
C 2.4238 0.1504 -0.7179
C 0.3485 1.4430 1.6834
H -2.4186 0.8928 -1.6680
H 0.5159 1.9069 0.7232
H -1.1406 -2.6423 -1.8555
H -2.2441 -2.6629 -0.4756
H 0.4741 -1.5069 3.3236
C -0.0803 2.1981 2.7708
H -0.4778 0.2964 -3.2496
H 3.6386 0.9506 -2.2940
C 0.0735 -0.2376 -1.2489
O 0.9635 -0.7814 0.9159
H -0.4966 -2.6871 -0.2099
C -0.1032 0.3991 4.1505
H 3.2161 0.1016 0.0156
H -3.3793 -0.5144 -1.2081
C -1.2887 -2.2816 -0.8366
H -0.2465 3.2603 2.6441
N -0.3105 1.7118 3.9900
H 1.7625 1.0419 -3.9125
H -1.4315 -0.4334 0.2210
C 1.5987 0.6712 -2.9108
C 1.1520 -0.2686 -0.3630
C 0.5524 0.0834 1.8825
H -0.2902 0.0070 5.1417
C -1.2801 -0.7515 -0.8129
C -2.4317 -0.1964 -1.6407
H -2.4015 -0.5659 -2.6663

## C=C/C=C(\C(=O)C1CCC1)c1cccs1, C13H14OS

Rotational constants (GHz): 0.577, 0.468, 0.285

29
C13H14OS
C -0.6780 1.2200 2.9812
H 3.8683 -0.6754 -2.1982
C 2.1906 -0.4584 -0.7710
H 4.4437 1.8422 -1.7202
H -2.2781 -1.0665 -3.1825
H -3.0989 0.3070 -1.2566
C 0.4272 1.2048 2.0453
C -0.5409 -0.5382 0.5606
C 1.6745 0.5331 0.0276
H 1.7854 -1.4594 -0.7968
C 3.3193 -0.0386 -1.5225
O -1.0277 -1.2962 1.3764
C -1.0335 -0.5272 -0.8662
H -0.0909 -1.9479 -2.3576
C 3.6413 1.2683 -1.2893
H 1.2310 1.9052 2.2537
S 2.5739 1.9926 -0.1652
C -0.6935 2.0418 4.0402
H 0.1267 2.7205 4.2351
C -2.5683 -0.6210 -1.0582
H -0.6040 0.3009 -1.4270
H -3.0013 -2.4423 -2.3286
H -3.0117 -1.1297 -0.2043
C -2.3293 -1.5934 -2.2313
H -1.5215 2.0473 4.7330
H -1.4975 0.5357 2.8140
H -0.9239 -2.7004 -0.9708
C -0.9210 -1.8575 -1.6607
C 0.5383 0.4327 0.9399